# Calculated isomers (gas phase, 298.15 K)

## C10H15FO (±0.9 kJ/mol)

| isomer | enthalpy above the lowest of these (kJ/mol) |
| --- | --- |
| C=C[C@@H](OC/C=C/CF)C(=C)C | 0 |
| C=C[C@@H](OC/C=C\CF)C(=C)C | 3 |

## C10H9ClN2O2S (±1.1 kJ/mol)

| isomer | enthalpy above the lowest of these (kJ/mol) |
| --- | --- |
| O=C(Nc1cccc(Cl)c1)[C@@]1(/C=N/O)CS1 | 0 |
| O=C(Nc1cccc(Cl)c1)[C@@]1(/C=N\O)CS1 | 9 |

## C13H14O2 (±3 kJ/mol)

| isomer | enthalpy above the lowest of these (kJ/mol) |
| --- | --- |
| C=C(C)C(=O)CCC(=O)c1ccccc1 | 0 |
| O=C(O)C[C@@H]1C=C(Cc2ccccc2)C1 | 29 |
| C=CCC(=O)/C=C/c1ccc(OC)cc1 | 108 |

## C15H13F3N2 (±4 kJ/mol)

| isomer | enthalpy above the lowest of these (kJ/mol) |
| --- | --- |
| Cc1cnc2cc(C#N)c(C(F)(F)F)cc2c1C(C)C | 0 |
| CN(c1cccc(C(F)(F)F)c1)[C@@H]1Cc2ccncc21 | 156 |

## C10H14O2 (±2 kJ/mol)

| isomer | enthalpy above the lowest of these (kJ/mol) |
| --- | --- |
| CC/C=C/C=C/C=C/C(=O)OC | 0 |
| C=C/C=C(\C(=O)C=O)C(C)(C)C | 53 |
| COC/C=C/C=C/C=C/C(C)=O | 84 |
| C=C[C@@H](C=O)C[C@@H](C=C)[C@@H]1CO1 | 167 |

## C13H17ClN6O3 (±1.4 kJ/mol)

| isomer | enthalpy above the lowest of these (kJ/mol) |
| --- | --- |
| CN(C)[C@@H]1N[C@@H](/C=N\O)C[C@H](CC(=O)c2noc(C#N)n2)[C@H]1Cl | 0 |
| CN(C)[C@@H]1N[C@@H](/C=N/O)C[C@H](CC(=O)c2noc(C#N)n2)[C@@H]1Cl | 2 |
| CN(C)[C@@H]1N[C@@H](/C=N/O)C[C@@H](CC(=O)c2noc(C#N)n2)[C@H]1Cl | 7 |
| CN(C)[C@@H]1N[C@@H](/C=N/O)C[C@@H](CC(=O)c2noc(C#N)n2)[C@@H]1Cl | 16 |

## C9H10BrNO3S (±1 kJ/mol)

| isomer | enthalpy above the lowest of these (kJ/mol) |
| --- | --- |
| C[S@@](=O)C[C@@H](Br)c1ccc([N+](=O)[O-])cc1 | 0 |
| C[S@@](=O)C[C@H](Br)c1ccc([N+](=O)[O-])cc1 | 4 |

## C12H9F3O (±3 kJ/mol)

| isomer | enthalpy above the lowest of these (kJ/mol) |
| --- | --- |
| C=CCC(=C=O)c1ccc(C(F)(F)F)cc1 | 0 |
| CC#CC(=O)Cc1ccc(C(F)(F)F)cc1 | 29 |
| CC(=O)C#CCc1ccc(C(F)(F)F)cc1 | 32 |
| CC#C[C@@H]1O[C@@H]1c1ccc(C(F)(F)F)cc1 | 127 |
| FC(F)(F)c1ccc(C#CC[C@@H]2CO2)cc1 | 136 |
| C#CC[C@@H]1O[C@H]1c1ccc(C(F)(F)F)cc1 | 136 |